Computed geometry (gas phase, Å, at the energy minimum):

26
C9H14O2S
H -2.8343 0.9142 -1.9593
C 0.9176 1.2295 3.3822
C 0.0438 -0.9614 -1.5582
C -1.1691 0.4414 0.1626
C -0.8787 0.2302 -1.3206
H 1.6777 1.8467 2.9052
C 0.0758 0.6964 0.9912
H 0.2203 -1.0870 -2.6286
H -0.4336 -1.8788 -1.2060
S 1.2329 -0.7097 0.9438
H 1.8864 0.1087 -1.1917
C -0.2443 0.9841 2.4564
C 2.3388 -1.9480 -1.1469
C -2.1802 0.0525 -2.0898
H -1.8402 1.2936 0.2874
H 0.6216 1.5660 0.6065
C 1.3830 -0.8105 -0.8664
O 2.1023 -2.8429 -1.9178
H 3.2941 -1.9073 -0.5948
H -1.9937 -0.0767 -3.1556
H -1.6894 -0.4292 0.5679
H 0.5578 1.6954 4.2940
O -1.3903 1.0185 2.8399
H -2.7131 -0.8300 -1.7322
H 1.3877 0.2764 3.6286
H -0.3730 1.1278 -1.6979
SMILES: CC(=O)[C@@H]1C[C@H](C)C[C@H](C=O)S1